Enthalpies of isomers of C11H11F2N5O3, computed (gas phase, 298.15 K, ±0.04 eV):

isomer: relative enthalpy (eV)
- O=C[C@@H](c1[nH]cnc1/N=N/c1cocn1)C(F)(F)CCO: 0.000
- C[C@@](O)(NN)c1onc(C(F)F)c1C(=O)c1ccncn1: 0.840